## Geometry (calculated, gas phase, Å, at the energy minimum)

### CS[C@@]1(SCN[C@@H]2CCCCc3ncccc32)C[C@H](C(N)=O)NN1, C16H25N5OS2

Rotational constants (GHz): 0.340, 0.139, 0.128

49
CS[C@@]1(SCN[C@@H]2CCCCc3ncccc32)C[C@H](C(N)=O)NN1
C 1.754 -4.509 2.457
S 0.197 -3.638 2.681
C 0.103 -2.769 1.090
S 1.435 -1.553 0.844
C 0.961 -0.296 2.104
N -0.074 0.628 1.743
C 0.176 1.398 0.526
C 1.456 2.239 0.681
C 1.521 3.476 -0.211
C 1.325 3.227 -1.705
C -0.017 2.563 -2.090
C -1.107 2.822 -1.090
N -2.115 3.613 -1.465
C -3.078 3.869 -0.572
C -3.075 3.369 0.719
C -2.020 2.550 1.111
C -1.018 2.259 0.197
C 0.105 -3.682 -0.143
C -0.805 -2.914 -1.126
C -0.055 -2.169 -2.229
N 0.641 -2.960 -3.082
O -0.090 -0.959 -2.338
N -1.573 -1.958 -0.316
N -1.217 -2.129 1.060
H 1.980 -4.985 3.408
H 2.538 -3.797 2.210
H 1.675 -5.272 1.686
H 0.659 -0.857 2.987
H 1.889 0.228 2.323
H -0.931 0.096 1.637
H 0.331 0.717 -0.322
H 2.322 1.602 0.482
H 1.517 2.555 1.726
H 2.490 3.956 -0.062
H 0.771 4.194 0.128
H 2.145 2.613 -2.086
H 1.396 4.192 -2.210
H 0.119 1.486 -2.191
H -0.356 2.940 -3.053
H -3.883 4.507 -0.914
H -3.876 3.614 1.402
H -1.968 2.148 2.112
H 1.104 -3.857 -0.538
H -0.345 -4.637 0.126
H -1.484 -3.614 -1.620
H 1.071 -2.529 -3.880
H 0.556 -3.958 -3.057
H -1.267 -1.030 -0.597
H -1.885 -2.785 1.454

### CP(C)[C@H]1C=C[C@@H]([C@@H]2CO2)C=C1, C10H15OP

Rotational constants (GHz): 1.643, 0.467, 0.451

27
CP(C)[C@H]1C=C[C@@H]([C@@H]2CO2)C=C1
C 1.660 1.066 -1.032
P 2.563 0.009 0.164
C 3.214 -1.268 -0.987
C 1.137 -0.931 0.950
C 0.430 0.009 1.875
C -0.843 0.377 1.721
C -1.730 -0.133 0.622
C -2.163 1.001 -0.280
C -3.407 1.729 -0.044
O -3.317 0.748 -1.083
C -1.068 -1.216 -0.178
C 0.206 -1.579 -0.020
H 2.389 1.571 -1.664
H 1.100 1.827 -0.489
H 0.975 0.493 -1.658
H 2.471 -1.610 -1.707
H 4.057 -0.843 -1.532
H 3.582 -2.120 -0.417
H 1.652 -1.698 1.540
H 1.011 0.420 2.691
H -1.284 1.079 2.420
H -2.652 -0.533 1.058
H -1.362 1.507 -0.809
H -3.509 2.749 -0.390
H -4.030 1.444 0.795
H -1.685 -1.715 -0.916
H 0.603 -2.381 -0.630